# Computed conformers (gas phase, atoms numbered as in the SMILES, hydrogens last, ±0.004 eV)

## CC#Cc1cccc(C(N)=O)c1

conformer: shape | ΔE (eV)
1: C7-C8-C9-N10 160°; C8-C9-N10-H19 -21° | 0.000
2: C7-C8-C9-N10 21°; C8-C9-N10-H19 172° | 0.011

## CC#Cc1cccc(CC)c1

1: C7-C8-C9-C10 88° | 0.000
2: C7-C8-C9-C10 89° | 0.000